## Geometry, calculated (gas phase, Å, at the energy minimum)

### COC(=O)c1nc([N+](=O)[O-])nnc1S(=O)(=O)CCl, C6H5ClN4O6S

Rotational constants (GHz): 0.452, 0.288, 0.210

23
COC(=O)c1nc([N+](=O)[O-])nnc1S(=O)(=O)CCl C6H5ClN4O6S
C 1.91 -2.91 1.01
O 1.57 -1.63 0.44
C 0.91 -0.82 1.26
O 0.68 -1.00 2.42
C 0.49 0.42 0.52
N 0.99 1.57 0.94
C 0.56 2.62 0.26
N 1.08 3.92 0.71
O 0.26 4.76 1.01
O 2.29 4.03 0.74
N -0.26 2.69 -0.77
N -0.75 1.53 -1.20
C -0.40 0.42 -0.57
S -1.16 -1.08 -1.21
O -1.26 -1.99 -0.11
O -0.50 -1.44 -2.42
C -2.78 -0.49 -1.66
Cl -3.66 0.14 -0.28
H 2.52 -2.77 1.89
H 2.46 -3.43 0.23
H 1.00 -3.44 1.26
H -2.66 0.28 -2.42
H -3.28 -1.37 -2.06

### COC(=O)c1nc([Si](C)(C)C)c(C(=O)Nc2cncnn2)[nH]1, C12H16N6O3Si

Rotational constants (GHz): 0.450, 0.138, 0.109

38
COC(=O)c1nc([Si](C)(C)C)c(C(=O)Nc2cncnn2)[nH]1 C12H16N6O3Si
C -5.66 -0.38 -2.73
O -4.35 -0.04 -2.24
C -3.82 -0.95 -1.44
O -4.34 -1.99 -1.12
C -2.48 -0.57 -0.96
N -1.79 0.53 -1.21
C -0.60 0.41 -0.53
Si 0.60 1.86 -0.62
C 0.89 2.53 1.10
C -0.21 3.14 -1.69
C 2.23 1.34 -1.38
C -0.61 -0.82 0.14
C 0.30 -1.56 1.03
O -0.07 -2.58 1.59
N 1.54 -1.02 1.17
C 2.59 -1.49 1.96
C 2.51 -2.58 2.84
N 3.58 -2.92 3.54
C 4.67 -2.17 3.34
N 4.78 -1.14 2.51
N 3.70 -0.79 1.81
N -1.80 -1.41 -0.15
H -6.35 -0.49 -1.90
H -5.62 -1.31 -3.29
H -5.96 0.45 -3.37
H 1.55 3.40 1.06
H -0.05 2.85 1.56
H 1.36 1.80 1.77
H 0.42 4.02 -1.78
H -0.39 2.75 -2.69
H -1.18 3.44 -1.28
H 2.06 0.80 -2.31
H 2.87 0.73 -0.75
H 2.80 2.24 -1.62
H 1.80 -0.23 0.59
H 1.60 -3.15 2.96
H 5.56 -2.42 3.90
H -2.12 -2.30 0.20

### COC(=O)c1nc2cnc(C(F)(F)C(F)F)cc2cc1/C=N/O, C13H9F4N3O3

Rotational constants (GHz): 0.487, 0.113, 0.097

32
COC(=O)c1nc2cnc(C(F)(F)C(F)F)cc2cc1/C=N/O C13H9F4N3O3
C 0.91 0.55 5.24
O 0.67 0.19 3.88
C 0.22 1.19 3.12
O -0.01 2.30 3.53
C 0.02 0.77 1.69
N 0.88 -0.12 1.24
C 0.80 -0.47 -0.06
C 1.73 -1.42 -0.57
N 1.73 -1.83 -1.81
C 0.80 -1.31 -2.65
C 0.90 -1.83 -4.06
F -0.13 -1.38 -4.81
F 2.04 -1.38 -4.63
C 0.93 -3.35 -4.12
F 0.96 -3.74 -5.41
F -0.21 -3.83 -3.57
C -0.15 -0.40 -2.28
C -0.17 0.06 -0.94
C -1.09 0.99 -0.43
C -1.00 1.37 0.89
C -1.96 2.33 1.45
N -2.68 3.01 0.64
O -3.56 3.83 1.33
H -0.01 0.88 5.72
H 1.29 -0.35 5.71
H 1.64 1.35 5.29
H 2.46 -1.83 0.11
H 1.79 -3.75 -3.59
H -0.88 -0.03 -3.00
H -1.86 1.40 -1.06
H -2.06 2.47 2.52
H -4.01 4.31 0.63